Calculated effects of one substituent (gas phase, 298.15 K, ±0.6 kcal/mol)

Bond dissociation enthalpy

substituent	molecule	product	bond dissociation enthalpy (kcal/mol)
H	C[SiH2]C(C)(C)C	[CH3] + CC(C)(C)[SiH2]	90.3
4-fluorophenyl	CC(C)(C)[SiH2]Cc1ccc(F)cc1	CC(C)(C)[SiH2] + [CH2]c1ccc(F)cc1	77.2
dihydroxyboryl	CC(C)(C)[SiH2]CB(O)O	CC(C)(C)[SiH2] + [CH2]B(O)O	88.0
methylsulfinyl	CS(=O)C[SiH2]C(C)(C)C	[CH2]S(C)=O + CC(C)(C)[SiH2]	89.1
methylsulfonyl	CC(C)(C)[SiH2]CS(C)(=O)=O	CC(C)(C)[SiH2] + [CH2]S(C)(=O)=O	93.2
allyl	C=CCC[SiH2]C(C)(C)C	[CH2]CC=C + CC(C)(C)[SiH2]	87.2

substituent	molecule	product	bond dissociation enthalpy (kcal/mol)
H	CC(=O)C(=O)COc1ccccc1	CC(=O)[C]=O + [CH2]Oc1ccccc1	78.2
acetyl	CC(=O)CC(=O)C(=O)COc1ccccc1	CC(=O)CC(=O)[C]=O + [CH2]Oc1ccccc1	79.0
trifluoromethoxy	O=C(COc1ccccc1)C(=O)COC(F)(F)F	O=[C]C(=O)COC(F)(F)F + [CH2]Oc1ccccc1	77.4
carboxy	O=C(O)CC(=O)C(=O)COc1ccccc1	O=[C]C(=O)CC(=O)O + [CH2]Oc1ccccc1	78.8
tert-butyl	CC(C)(C)CC(=O)C(=O)COc1ccccc1	CC(C)(C)CC(=O)[C]=O + [CH2]Oc1ccccc1	78.0
2-thienyl	O=C(COc1ccccc1)C(=O)Cc1cccs1	O=[C]C(=O)Cc1cccs1 + [CH2]Oc1ccccc1	79.6

Hydrolysis of the C(=O)-N bond with O

substituent	molecule	product	reaction enthalpy (kcal/mol)
methoxycarbonyl	COC(=O)COC(=O)NCC(F)(F)F	COC(=O)COC(=O)O + NCC(F)(F)F	6.6
ethynyl	C#CCOC(=O)NCC(F)(F)F	C#CCOC(=O)O + NCC(F)(F)F	6.3
methylsulfonyl	CS(=O)(=O)COC(=O)NCC(F)(F)F	CS(=O)(=O)COC(=O)O + NCC(F)(F)F	7.5
phenyl	O=C(NCC(F)(F)F)OCc1ccccc1	NCC(F)(F)F + O=C(O)OCc1ccccc1	6.2
vinyl	C=CCOC(=O)NCC(F)(F)F	C=CCOC(=O)O + NCC(F)(F)F	6.1
fluoro	O=C(NCC(F)(F)F)OCF	NCC(F)(F)F + O=C(O)OCF	6.6
isopropyl	CC(C)COC(=O)NCC(F)(F)F	CC(C)COC(=O)O + NCC(F)(F)F	5.9
dimethylamino	CN(C)COC(=O)NCC(F)(F)F	CN(C)COC(=O)O + NCC(F)(F)F	6.2